**Tautomers, calculated (gas phase, 298.15 K, machine-learned potential, ±3 kJ/mol)**

tautomer A,tautomer B,ΔH (A to B) (kJ/mol),ΔG (A to B) (kJ/mol),B at equilibrium (%)
NN1CCC(c2ccccc2)CC1=O,NN1CCC(c2ccccc2)C=C1O,87.4,91.4,<1
O=C(O)C1CCN(Br)C(=O)C1,O=C1CC(=C(O)O)CCN1Br,101.9,99.6,<1
O=C(O)C1CCN(Br)C(=O)C1,OC1=CC(=C(O)O)CCN1Br,162.7,162.2,<1
O=C(O)C1CCN(Br)C(=O)C1,O=C(O)C1C=C(O)N(Br)CC1,83.9,85.7,<1
O=C(O)C1CCN(C(F)(F)F)C(=O)C1,OC1=CC(=C(O)O)CCN1C(F)(F)F,163.9,163.0,<1
O=C(O)C1CCN(C(F)(F)F)C(=O)C1,O=C(O)C1C=C(O)N(C(F)(F)F)CC1,76.1,76.9,<1
O=C(O)C1CCN(C(F)(F)F)C(=O)C1,O=C1CC(=C(O)O)CCN1C(F)(F)F,102.5,100.1,<1